# Computed conformers of C[Si](C)(C)NN[C@H]1CCSC1 (isolated molecules, atoms numbered as in the SMILES, hydrogens last, ±0.004 eV)

| conformer | shape | relative energy (eV) |
| --- | --- | --- |
| 1 | C1-Si2-N5-N6 55°; Si2-N5-N6-C7 138°; N5-N6-C7-C8 176° | 0.000 |
| 2 | C1-Si2-N5-N6 -63°; Si2-N5-N6-C7 135°; N5-N6-C7-C8 57° | 0.033 |
| 3 | C1-Si2-N5-N6 58°; Si2-N5-N6-C7 135°; N5-N6-C7-C8 -65° | 0.075 |
| 4 | C1-Si2-N5-N6 -62°; Si2-N5-N6-C7 134°; N5-N6-C7-C8 63° | 0.081 |